Electron affinities of radicals (computed, gas phase, 298.15 K, ±0.5 kcal/mol)

radical	anion	electron affinity (kcal/mol)
[CH2]C(=O)OC1C(=O)NC(=O)C1CN	[CH2-]C(=O)OC1C(=O)NC(=O)C1CN	55.3
CC(=O)O[C]1C(=O)NC(=O)C1CN	CC(=O)O[C-]1C(=O)NC(=O)C1CN	50.8
CC(=O)OC1C(=O)[N]C(=O)C1CN	CC(=O)OC1C(=O)[N-]C(=O)C1CN	100.1
CC(=O)OC1[C](CN)C(=O)NC1=O	CC(=O)OC1C(=O)NC(=O)[C-]1CN	56.6
CC(=O)OC1C(=O)NC(=O)C1C[NH]	CC(=O)OC1C(=O)NC(=O)C1C[NH-]	35.7
NC(Cl)C1(C=N[O])CCNCO1	NC(Cl)C1(C=N[O-])CCNCO1	48.8
NC(Cl)C1(C=NO)CC[N]CO1	NC(Cl)C1(C=NO)CC[N-]CO1	35.7
N#C[C]1CCC1CCO	N#C[C-]1CCC1CCO	37.2
N#CC1CCC1CC[O]	N#CC1CCC1CC[O-]	54.9
CCN1[C](C(=O)Oc2cc3c(Cl)cccc3cc2C)C1C(C)(C)C	CCN1[C-](C(=O)Oc2cc3c(Cl)cccc3cc2C)C1C(C)(C)C	47.4
C1CC2CC2CC[N]1	C1CC2CC2CC[N-]1	18.2
C[Si](C)(C)c1ccc(C([O])=O)[nH]1	C[Si](C)(C)c1ccc(C(=O)[O-])[nH]1	86.4
C[Si](C)(C)C1=CC=C(C(=O)O)[N]1	C[Si](C)(C)c1ccc(C(=O)O)[n-]1	78.6
C1=NC(CCCc2ccccn2)=C[N]1	c1ccc(CCCc2c[n-]cn2)nc1	62.3
[C]#Cc1nc(C)nn1C	[C-]#Cc1nc(C)nn1C	83.9